# Conformers (calculated, gas phase, atoms numbered as in the SMILES, hydrogens last, ±0.1 kcal/mol)

## CN(C)CC(=O)NCc1ccccc1

{"conformer": "1", "shape": "C1-N2-C4-C5 164°; N2-C4-C5-O6 153°; C4-C5-N7-C8 174°; C5-N7-C8-C9 -93°; N7-C8-C9-C10 66°", "relative_energy_kcal_per_mol": 0.00}
{"conformer": "2", "shape": "C1-N2-C4-C5 -164°; N2-C4-C5-O6 -151°; C4-C5-N7-C8 -170°; C5-N7-C8-C9 87°; N7-C8-C9-C10 -78°", "relative_energy_kcal_per_mol": 0.02}
{"conformer": "3", "shape": "C1-N2-C4-C5 -159°; N2-C4-C5-O6 -162°; C4-C5-N7-C8 174°; C5-N7-C8-C9 -94°; N7-C8-C9-C10 -110°", "relative_energy_kcal_per_mol": 0.55}
{"conformer": "4", "shape": "C1-N2-C4-C5 158°; N2-C4-C5-O6 161°; C4-C5-N7-C8 -173°; C5-N7-C8-C9 91°; N7-C8-C9-C10 105°", "relative_energy_kcal_per_mol": 0.57}
{"conformer": "5", "shape": "C1-N2-C4-C5 -161°; N2-C4-C5-O6 -157°; C4-C5-N7-C8 -179°; C5-N7-C8-C9 -165°; N7-C8-C9-C10 70°", "relative_energy_kcal_per_mol": 1.43}

## Cc1cccc([C@](F)(CO)[Si](C)(C)C)c1

{"conformer": "1", "shape": "C5-C6-C7-F8 171°; C6-C7-C9-O10 -178°; C7-C9-O10-H24 -59°; C6-C7-Si11-C12 -160°", "relative_energy_kcal_per_mol": 0.00}
{"conformer": "2", "shape": "C5-C6-C7-F8 -18°; C6-C7-C9-O10 54°; C7-C9-O10-H24 52°; C6-C7-Si11-C12 -174°", "relative_energy_kcal_per_mol": 1.05}
{"conformer": "3", "shape": "C5-C6-C7-F8 168°; C6-C7-C9-O10 52°; C7-C9-O10-H24 -53°; C6-C7-Si11-C12 -178°", "relative_energy_kcal_per_mol": 1.42}
{"conformer": "4", "shape": "C5-C6-C7-F8 -174°; C6-C7-C9-O10 -65°; C7-C9-O10-H24 72°; C6-C7-Si11-C12 -58°", "relative_energy_kcal_per_mol": 2.38}

## CSc1nccnc1S(=O)(=O)[C@]1(SC)CC[C@H](N)S1

{"conformer": "1", "shape": "C1-S2-C3-N4 4°; N7-C8-S9-O10 167°; C8-S9-C12-S13 -170°; S9-C12-S13-C14 80°; C16-C17-N18-H33 -60°", "relative_energy_kcal_per_mol": 0.00}
{"conformer": "2", "shape": "C1-S2-C3-N4 -4°; N7-C8-S9-O10 -171°; C8-S9-C12-S13 52°; S9-C12-S13-C14 77°; C16-C17-N18-H33 54°", "relative_energy_kcal_per_mol": 0.63}
{"conformer": "3", "shape": "C1-S2-C3-N4 5°; N7-C8-S9-O10 164°; C8-S9-C12-S13 -51°; S9-C12-S13-C14 -78°; C16-C17-N18-H33 177°; hydrogen bond N18-H···O11 2.29 Å", "relative_energy_kcal_per_mol": 1.34}
{"conformer": "4", "shape": "C1-S2-C3-N4 -3°; N7-C8-S9-O10 -173°; C8-S9-C12-S13 57°; S9-C12-S13-C14 -176°; C16-C17-N18-H33 -67°; hydrogen bond N18-H···O11 2.22 Å", "relative_energy_kcal_per_mol": 2.20}
{"conformer": "5", "shape": "C1-S2-C3-N4 -4°; N7-C8-S9-O10 -35°; C8-S9-C12-S13 -57°; S9-C12-S13-C14 -53°; C16-C17-N18-H33 54°; hydrogen bond N18-H···O11 2.26 Å", "relative_energy_kcal_per_mol": 3.06}

## CSc1nccnc1S(=O)(=O)[C@]1(SC)CC[C@@H](N)S1

{"conformer": "1", "shape": "C1-S2-C3-N4 -4°; N7-C8-S9-O10 -41°; C8-S9-C12-S13 48°; S9-C12-S13-C14 77°; C16-C17-N18-H33 62°", "relative_energy_kcal_per_mol": 0.00}
{"conformer": "2", "shape": "C1-S2-C3-N4 3°; N7-C8-S9-O10 46°; C8-S9-C12-S13 -51°; S9-C12-S13-C14 -74°; C16-C17-N18-H33 66°", "relative_energy_kcal_per_mol": 2.01}
{"conformer": "3", "shape": "C1-S2-C3-N4 -3°; N7-C8-S9-O10 -166°; C8-S9-C12-S13 -57°; S9-C12-S13-C14 -53°; C16-C17-N18-H33 64°", "relative_energy_kcal_per_mol": 2.34}
{"conformer": "4", "shape": "C1-S2-C3-N4 1°; N7-C8-S9-O10 48°; C8-S9-C12-S13 -56°; S9-C12-S13-C14 93°; C16-C17-N18-H33 64°", "relative_energy_kcal_per_mol": 3.63}
{"conformer": "5", "shape": "C1-S2-C3-N4 5°; N7-C8-S9-O10 37°; C8-S9-C12-S13 -159°; S9-C12-S13-C14 -54°; C16-C17-N18-H33 47°", "relative_energy_kcal_per_mol": 4.05}

## C#C[C@]1(N)O[C@H](C(F)(F)S(C)(=O)=O)[C@H]2CC[C@H](C(N)=O)[C@@H]21

{"conformer": "1", "shape": "C2-C3-N4-H23 -172°; O5-C6-C7-F8 60°; C6-C7-S10-C11 -169°; C16-C17-C18-N19 169°; C17-C18-N19-H35 167°", "relative_energy_kcal_per_mol": 0.00}
{"conformer": "2", "shape": "C2-C3-N4-H23 -171°; O5-C6-C7-F8 -170°; C6-C7-S10-C11 94°; C16-C17-C18-N19 169°; C17-C18-N19-H35 167°", "relative_energy_kcal_per_mol": 5.13}
{"conformer": "3", "shape": "C2-C3-N4-H23 -52°; O5-C6-C7-F8 -55°; C6-C7-S10-C11 70°; C16-C17-C18-N19 169°; C17-C18-N19-H35 25°", "relative_energy_kcal_per_mol": 5.15}
{"conformer": "4", "shape": "C2-C3-N4-H23 -61°; O5-C6-C7-F8 -180°; C6-C7-S10-C11 -79°; C16-C17-C18-N19 152°; C17-C18-N19-H35 -20°", "relative_energy_kcal_per_mol": 5.54}

## C#C[C@]1(N)O[C@H](C(F)(F)S(C)(=O)=O)[C@H]2CC[C@@H](C(N)=O)[C@@H]21

{"conformer": "1", "shape": "C2-C3-N4-H23 -170°; O5-C6-C7-F8 62°; C6-C7-S10-C11 -166°; C16-C17-C18-N19 163°; C17-C18-N19-H35 -9°; hydrogen bond N19-H···N4 2.11 Å", "relative_energy_kcal_per_mol": 0.00}
{"conformer": "2", "shape": "C2-C3-N4-H23 -51°; O5-C6-C7-F8 -177°; C6-C7-S10-C11 167°; C16-C17-C18-N19 164°; C17-C18-N19-H35 -179°; hydrogen bond N19-H···N4 2.11 Å", "relative_energy_kcal_per_mol": 1.51}
{"conformer": "3", "shape": "C2-C3-N4-H23 -51°; O5-C6-C7-F8 179°; C6-C7-S10-C11 -176°; C16-C17-C18-N19 163°; C17-C18-N19-H35 180°; hydrogen bond N19-H···N4 2.12 Å", "relative_energy_kcal_per_mol": 2.43}
{"conformer": "4", "shape": "C2-C3-N4-H23 90°; O5-C6-C7-F8 -59°; C6-C7-S10-C11 -74°; C16-C17-C18-N19 -49°; C17-C18-N19-H35 4°; hydrogen bond N4-H···O20 2.12 Å", "relative_energy_kcal_per_mol": 3.23}
{"conformer": "5", "shape": "C2-C3-N4-H23 88°; O5-C6-C7-F8 63°; C6-C7-S10-C11 -166°; C16-C17-C18-N19 -50°; C17-C18-N19-H35 7°; hydrogen bond N4-H···O20 2.13 Å", "relative_energy_kcal_per_mol": 3.28}